Bonds broken and formed, computed (isolated molecules, 298.15 K, bond dissociation enthalpies in kcal/mol, ±0.5 kcal/mol):

O=CCC=CBr + OO → O=C(O)CC=CBr + O; broken C-H in O=CCC=CBr 90.0, O-O in OO 50.1; formed C-O in O=C(O)CC=CBr 109.9, H-O in O 118.6; ΔH 140.1 - 228.5 = -88.4 kcal/mol

CSCCC(Br)S(C)=O + F → CF + CS(=O)C(Br)CCS; broken C-S in CSCCC(Br)S(C)=O 74.6, F-H in F 136.3; formed C-F in CF 110.3, S-H in CS(=O)C(Br)CCS 87.4; ΔH 210.9 - 197.7 = 13.2 kcal/mol

CC#CC(CO)CC(N)=O + C → CCC(N)=O + CC#CCCO; broken C-C in CC#CC(CO)CC(N)=O 78.4, C-H in C 104.7; formed C-C in CCC(N)=O 86.6, C-H in CC#CCCO 90.2; ΔH 183.1 - 176.8 = 6.3 kcal/mol

C#CCC1CC1C=Cc1ccc([N+](=O)[O-])cc1 + Cl → O=[N+]([O-])c1ccc(C=CCl)cc1 + C#CCC1CC1; broken C-C in C#CCC1CC1C=Cc1ccc([N+](=O)[O-])cc1 112.0, Cl-H in Cl 103.0; formed C-Cl in O=[N+]([O-])c1ccc(C=CCl)cc1 94.1, C-H in C#CCC1CC1 108.9; ΔH 215.0 - 203.0 = 12.0 kcal/mol

CCC1CCC([N+](=O)[O-])CC1 + F → O=[N+]([O-])C1CCC(F)CC1 + CC; broken C-C in CCC1CCC([N+](=O)[O-])CC1 88.3, F-H in F 136.3; formed C-F in O=[N+]([O-])C1CCC(F)CC1 114.9, C-H in CC 101.0; ΔH 224.6 - 215.9 = 8.7 kcal/mol